**Molecules in contact (calculated, isolated molecules, best geometry found, against the relaxed molecules far apart, machine-learned potential, ±0.004 eV)**

pair: energy gained on contact (eV)
- NCC[C@@H](O)F with fluoromethane, CF: 0.221

19
NCC[C@@H](O)F and CF, energy gained on contact 0.221 eV
N -1.246 -0.311 -0.836
C -0.726 1.044 -0.594
C -0.877 1.423 0.873
C -0.063 0.531 1.792
O -0.394 -0.793 1.722
F 1.288 0.699 1.431
H -2.253 -0.297 -0.923
H -0.864 -0.681 -1.696
H -1.211 1.798 -1.219
H 0.331 1.040 -0.854
H -0.553 2.453 1.017
H -1.924 1.360 1.179
H -0.117 0.846 2.833
H -0.697 -0.956 0.806
C 1.895 -1.657 -1.046
F 1.281 -1.137 -2.186
H 2.859 -2.062 -1.339
H 2.012 -0.860 -0.318
H 1.259 -2.439 -0.642